Computed reaction energies (isolated molecules, 298.15 K, ±3 kJ/mol):

| reaction | reaction enthalpy (kJ/mol) | Gibbs energy of reaction (kJ/mol) |
| --- | --- | --- |
| CN(C)c1cc(C2CC2)on1 + ClCl -> CN(C)c1noc(C2CC2)c1Cl + Cl | -98.2 | -93.9 |
| CN(C)c1cc(C2CC2)on1 + ClCl -> CN(CCl)c1cc(C2CC2)on1 + Cl | -132.9 | -129.7 |
| CN(C)c1cc(C2CC2)on1 + [H][H] -> CC(C)c1cc(N(C)C)no1 | -154.8 | -121.4 |
| CN(C)c1cc(C2CC2)on1 + O[N+](=O)[O-] -> CN(C)c1noc(C2CC2)c1[N+](=O)[O-] + O | -101.9 | -93.9 |
| CN(C)c1cc(C2CC2)on1 + [H][H] -> CCCc1cc(N(C)C)no1 | -148.7 | -117.3 |
| CN(C)c1cc(C2CC2)on1 + ClCl -> CN(C)c1cc(C2(Cl)CC2)on1 + Cl | -106.5 | -103.6 |
| CCc1cccnc1OC + O[N+](=O)[O-] -> CCc1ccc([N+](=O)[O-])nc1OC + O | -125.7 | -120.5 |
| CCc1cccnc1OC + ClCl -> CCc1cccnc1OCCl + Cl | -124.7 | -122.1 |
| CCc1cccnc1OC + ClCl -> CCc1ccc(Cl)nc1OC + Cl | -129.0 | -127.3 |
| CCc1cccnc1OC + C -> CC + COc1ncccc1C | 9.9 | 5.7 |
| CCc1cccnc1OC + ClCl -> COc1ncccc1CCCl + Cl | -121.8 | -118.9 |
| CCc1cccnc1OC + O[N+](=O)[O-] -> CCc1c([N+](=O)[O-])ccnc1OC + O | -111.1 | -104.5 |
| CCc1cccnc1OC + ClCl -> CCc1cc(Cl)cnc1OC + Cl | -118.6 | -117.0 |
| CC1CCC(=O)C(F)C1 + CO -> COC1(O)CCC(C)CC1F | -53.5 | 3.1 |
| CC1CCC(=O)C(F)C1 + NO -> CC1CCC(=NO)C(F)C1 + O | -55.5 | -48.9 |
| CC1CCC(=O)C(F)C1 + [H][H] -> CC1CCC(O)C(F)C1 | -84.2 | -46.2 |
| CC1CCC(=O)C(F)C1 + C#N -> CC1CCC(O)(C#N)C(F)C1 | -66.9 | -18.3 |
| CC1CCC(=O)C(F)C1 + O -> CC1CCC(O)(O)C(F)C1 | -42.8 | 7.3 |
| CC1CCC(=O)C(F)C1 + ClCl -> CC1CC(F)C(=O)C(Cl)C1 + Cl | -115.9 | -113.2 |
| CC1CCC(=O)C(F)C1 + ClCl -> CC1CCC(=O)C(F)(Cl)C1 + Cl | -128.9 | -125.3 |
| CC1CCC(=O)C(F)C1 + CN -> CN=C1CCC(C)CC1F + O | -11.1 | -6.9 |
| COC1CCCC(C(N)=O)C1 + C -> COC1CCCC(C)C1 + NC=O | 34.9 | 26.3 |
| COC1CCCC(C(N)=O)C1 + ClCl -> COC1CC(Cl)CC(C(N)=O)C1 + Cl | -131.0 | -128.7 |
| COC1CCCC(C(N)=O)C1 + ClCl -> COC1CCCC(C(N)=O)C1Cl + Cl | -123.9 | -117.3 |
| COC1CCCC(C(N)=O)C1 + O -> COC1CCCC(C(=O)O)C1 + N | 3.5 | 5.5 |
| COP(=O)(OC)C(C)CCC(N)=O + ClCl -> COP(=O)(OC)C(C)(Cl)CCC(N)=O + Cl | -113.7 | -107.8 |
| COP(=O)(OC)C(C)CCC(N)=O + O -> CO + COP(=O)(O)C(C)CCC(N)=O | 11.8 | 10.3 |
| COP(=O)(OC)C(C)CCC(N)=O + ClCl -> COP(=O)(OC)C(C)CC(Cl)C(N)=O + Cl | -108.3 | -105.3 |
| COP(=O)(OC)C(C)CCC(N)=O + C -> CC(N)=O + CCC(C)P(=O)(OC)OC | 32.9 | 12.4 |
| COP(=O)(OC)C(C)CCC(N)=O + C -> CCCC(C)P(=O)(OC)OC + NC=O | 57.1 | 40.8 |
| COP(=O)(OC)C(C)CCC(N)=O + O -> COP(=O)(OC)C(C)CCC(=O)O + N | 16.2 | 16.5 |
| COCC(=O)N(C)CS + ClCl -> COC(Cl)C(=O)N(C)CS + Cl | -130.7 | -127.5 |
| COCC(=O)N(C)CS + C -> CC(=O)N(C)CS + COC | 12.1 | 4.4 |
| COCC(=O)N(C)CS + C -> CCOC + CN(C=O)CS | 17.6 | 8.0 |
| COCC(=O)N(C)CS + ClCl -> COCC(=O)N(C)C(S)Cl + Cl | -109.0 | -106.4 |
| COCC(=O)N(C)CS + O -> CNCS + COCC(=O)O | 26.9 | 19.0 |
| C=Cc1cc(Cc2ccccc2)oc1Br + C=CC=C -> Brc1oc(Cc2ccccc2)cc1C1CC=CCC1 | -155.6 | -93.0 |
| C=Cc1cc(Cc2ccccc2)oc1Br + Br -> CC(Br)c1cc(Cc2ccccc2)oc1Br | -65.9 | -19.5 |
| C=Cc1cc(Cc2ccccc2)oc1Br + C -> C=C + Cc1cc(Cc2ccccc2)oc1Br | 31.7 | 26.0 |
| C=Cc1cc(Cc2ccccc2)oc1Br + Cl -> ClCCc1cc(Cc2ccccc2)oc1Br | -50.0 | -6.0 |
| C=Cc1cc(Cc2ccccc2)oc1Br + O[N+](=O)[O-] -> C=Cc1cc(Cc2ccccc2[N+](=O)[O-])oc1Br + O | -117.5 | -108.1 |
| C=Cc1cc(Cc2ccccc2)oc1Br + C -> C=Cc1cc(C)oc1Br + Cc1ccccc1 | 10.3 | -4.4 |
| C=Cc1cc(Cc2ccccc2)oc1Br + [H][H] -> CCc1cc(Cc2ccccc2)oc1Br | -114.9 | -79.7 |
| C=Cc1cc(Cc2ccccc2)oc1Br + Cl -> C=Cc1cc(Cc2ccccc2)oc1Cl + Br | 3.6 | 3.3 |
| C#CCC(C=O)CF + NO -> C#CCC(C=NO)CF + O | -56.4 | -50.4 |
| C#CCC(C=O)CF + C#N -> C#CCC(CF)C(O)C#N | -61.2 | -12.2 |
| C#CCC(C=O)CF + [H][H] -> C#CCC(CO)CF | -79.1 | -40.1 |
| C#CCC(C=O)CF + O -> C#CCC(CF)C(O)O | -37.3 | 13.4 |
| C#CCC(C=O)CF + ClCl -> C#CCC(C=O)C(F)Cl + Cl | -128.5 | -124.6 |
| C#CCC(C=O)CF + [H][H] -> C=CCC(C=O)CF | -169.1 | -132.2 |
| C#CCC(C=O)CF + CO -> C#CCC(CF)C(O)OC | -58.0 | -2.0 |
| C#CCC(C=O)CF + ClCl -> C#CC(Cl)C(C=O)CF + Cl | -108.0 | -105.0 |